Calculated positions (Å), molecules relaxed and distorted. Atoms in the order of the SMILES, hydrogens last

O=C(/C=C(/O)Br)Cc1ccco1

Relaxed:
atom x y z
O1 -2.316 1.495 -0.018
C2 -1.167 1.165 -0.228
C3 -0.020 1.556 0.603
C4 -0.062 2.313 1.706
O5 1.064 2.605 2.378
Br6 -1.612 3.054 2.460
C7 -0.824 0.286 -1.428
C8 -0.093 -0.951 -1.050
C9 -0.501 -2.188 -0.668
C10 0.686 -2.935 -0.377
C11 1.722 -2.094 -0.601
O12 1.270 -0.877 -1.014
H13 0.960 1.202 0.314
H14 0.844 3.146 3.142
H15 -1.761 0.035 -1.917
H16 -0.211 0.865 -2.121
H17 -1.520 -2.523 -0.603
H18 0.754 -3.958 -0.051
H19 2.789 -2.197 -0.526

1.982 eV higher:
atom x y z
O1 -2.315 1.528 0.035
C2 -1.123 1.078 -0.254
C3 0.013 1.576 0.714
C4 0.003 2.324 1.745
O5 1.099 2.621 2.366
Br6 -1.591 3.056 2.525
C7 -0.867 0.306 -1.399
C8 -0.143 -0.855 -1.118
C9 -0.478 -2.180 -0.655
C10 0.735 -2.962 -0.374
C11 1.746 -2.066 -0.600
O12 1.226 -0.840 -1.064
H13 0.994 1.207 0.282
H14 0.786 3.078 3.127
H15 -1.718 0.000 -1.891
H16 -0.218 0.892 -2.166
H17 -1.485 -2.533 -0.643
H18 0.776 -3.999 -0.022
H19 2.755 -2.247 -0.554

FC(F)BCC(F)(F)F

Relaxed:
atom x y z
F1 -0.574 -2.640 -0.964
C2 0.502 -1.991 -0.405
F3 1.331 -1.643 -1.435
B4 -0.099 -0.729 0.355
C5 0.134 0.684 -0.250
C6 -0.485 1.820 0.506
F7 -1.812 1.679 0.610
F8 -0.261 3.001 -0.082
F9 0.003 1.904 1.752
H10 1.040 -2.716 0.206
H11 -0.734 -0.930 1.336
H12 1.207 0.871 -0.353
H13 -0.252 0.692 -1.274

0.205 eV higher:
atom x y z
F1 -0.604 -2.630 -0.939
C2 0.510 -1.994 -0.400
F3 1.346 -1.631 -1.448
B4 -0.123 -0.738 0.334
C5 0.123 0.694 -0.231
C6 -0.526 1.782 0.493
F7 -1.823 1.683 0.600
F8 -0.279 2.966 -0.060
F9 -0.004 1.917 1.706
H10 1.014 -2.727 0.217
H11 -0.727 -0.944 1.323
H12 1.239 0.893 -0.345
H13 -0.244 0.704 -1.232

COC/C=N\C(=O)CCO

Relaxed:
atom x y z
C1 1.336 0.971 -1.514
O2 0.963 -0.349 -1.142
C3 0.052 -0.928 -2.033
C4 -1.383 -0.822 -1.584
N5 -1.817 -0.322 -0.508
C6 -1.019 0.285 0.467
O7 -0.860 1.489 0.487
C8 -0.561 -0.632 1.574
C9 0.481 0.037 2.455
O10 -0.044 1.139 3.162
H11 1.850 0.961 -2.477
H12 0.467 1.630 -1.557
H13 2.010 1.334 -0.745
H14 0.285 -1.993 -2.115
H15 0.139 -0.503 -3.039
H16 -2.112 -1.267 -2.261
H17 -1.438 -0.898 2.169
H18 -0.170 -1.550 1.133
H19 0.837 -0.672 3.200
H20 1.335 0.334 1.838
H21 -0.349 1.756 2.489

0.498 eV higher:
atom x y z
C1 1.346 1.008 -1.514
O2 0.935 -0.387 -1.111
C3 0.053 -0.893 -2.050
C4 -1.360 -0.805 -1.590
N5 -1.786 -0.309 -0.454
C6 -0.994 0.283 0.485
O7 -0.862 1.461 0.515
C8 -0.554 -0.649 1.561
C9 0.454 0.084 2.451
O10 -0.083 1.116 3.179
H11 1.810 0.963 -2.474
H12 0.435 1.593 -1.538
H13 2.003 1.292 -0.713
H14 0.277 -2.009 -2.113
H15 0.167 -0.506 -3.036
H16 -2.083 -1.257 -2.251
H17 -1.427 -0.879 2.166
H18 -0.132 -1.533 1.157
H19 0.829 -0.704 3.169
H20 1.315 0.337 1.841
H21 -0.362 1.745 2.489

N/C=C\C=C/F

0.337 eV higher:
atom x y z
N1 -0.961 1.202 -1.436
C2 -1.344 0.325 -0.455
C3 -0.573 -0.322 0.358
C4 0.883 -0.115 0.453
C5 1.710 -0.826 1.267
F6 1.213 -1.794 2.154
H7 -1.600 1.335 -2.259
H8 -0.030 1.163 -1.805
H9 -2.423 0.184 -0.390
H10 -1.034 -0.986 1.134
H11 1.372 0.528 -0.242
H12 2.784 -0.713 1.276

Relaxed:
atom x y z
N1 -0.969 1.231 -1.457
C2 -1.361 0.327 -0.480
C3 -0.557 -0.304 0.395
C4 0.883 -0.170 0.423
C5 1.696 -0.843 1.236
F6 1.221 -1.742 2.117
H7 -1.600 1.313 -2.234
H8 -0.012 1.167 -1.758
H9 -2.431 0.185 -0.412
H10 -1.018 -0.948 1.128
H11 1.378 0.532 -0.236
H12 2.770 -0.748 1.276